**Computed interaction energies (gas phase, molecules kept rigid in the shapes that they have in contact, zero with the same shapes far apart, ±0.1 kcal/mol)**

**CC(C)CP and CO (methanol), P···H**

distance (Å),energy (kcal/mol)
2.13,-2.3
2.33,-4.1
2.53,-4.5
2.73,-4.2
2.93,-3.8
3.23,-2.9
3.53,-2.2
4.03,-1.4
4.53,-0.9
5.53,-0.4
6.53,-0.2
8.53,-0.1

**C=C([SiH3])C1CC1 and CO (methanol), C···H**

distance (Å),energy (kcal/mol)
1.96,-1.9
2.16,-3.5
2.36,-3.9
2.56,-3.7
2.76,-3.2
3.06,-2.5
3.36,-1.8
3.86,-1.0
4.36,-0.6
5.36,-0.2
6.36,-0.1
8.36,0.0

**C[C@@H](N)C(=O)O and COC (dimethyl ether), H···O**

distance (Å),energy (kcal/mol)
1.31,-2.0
1.51,-9.4
1.71,-10.9
1.91,-10.1
2.11,-8.6
2.41,-6.3
2.71,-4.5
3.21,-2.5
3.71,-1.5
4.71,-0.6
5.71,-0.3
7.71,-0.1

**C=C(C)C[SiH3] and C (methane), Si···C**

distance (Å),energy (kcal/mol)
3.61,-0.9
3.81,-1.4
4.01,-1.5
4.21,-1.4
4.41,-1.3
4.71,-1.0
5.01,-0.8
5.51,-0.5
6.01,-0.3
7.01,-0.1
8.01,0.0
10.01,0.0

**Cl[C@@H]1C=COC1 and CNC(C)=O (N-methylacetamide), C···O**

distance (Å),energy (kcal/mol)
2.75,-3.0
2.95,-5.6
3.15,-6.2
3.35,-5.9
3.55,-5.2
3.85,-4.0
4.15,-3.1
4.65,-1.9
5.15,-1.2
6.15,-0.6
7.15,-0.3
9.15,-0.1

**C1=CCNC=C1 and Cc1ccccc1 (toluene), C···C**

distance (Å),energy (kcal/mol)
3.13,-2.6
3.33,-4.9
3.53,-5.5
3.73,-5.2
3.93,-4.6
4.23,-3.6
4.53,-2.7
5.03,-1.7
5.53,-1.0
6.53,-0.4
7.53,-0.2
9.53,-0.1